# Computed bonds broken and formed (gas phase, 298.15 K, bond dissociation enthalpies in kJ/mol, from a machine-learned potential, ±2 kJ/mol)

CC(F)c1ccncc1 + S -> CS + FCc1ccncc1; broken C-C in CC(F)c1ccncc1 338.2, S-H in S 380.5; formed C-S in CS 311.1, C-H in FCc1ccncc1 367.0; ΔH 718.7 - 678.1 = 40.6 kJ/mol

CCC(F)COC + O -> CO + CCC(F)CO; broken C-O in CCC(F)COC 350.2, O-H in O 496.4; formed C-O in CO 384.1, O-H in CCC(F)CO 446.4; ΔH 846.6 - 830.5 = 16.1 kJ/mol

CCCC(F)C(C)(C)C + C -> CCCC + CC(C)(C)CF; broken C-C in CCCC(F)C(C)(C)C 380.0, C-H in C 438.0; formed C-C in CCCC 373.9, C-H in CC(C)(C)CF 420.0; ΔH 818.0 - 793.9 = 24.1 kJ/mol